Calculated bond lengths and angles of OB(O)[C@@H]1CCCN(CO[C@@H]2CCCNC2)C1 (gas phase, atoms numbered as in the SMILES, hydrogens last)

bond: length (Å)
O1-B2: 1.363
B2-O3: 1.375
B2-C4: 1.586
C4-C5: 1.534
C5-C6: 1.528
C6-C7: 1.522
C7-N8: 1.455
N8-C9: 1.436
C9-O10: 1.418
O10-C11: 1.421
C11-C12: 1.516
C12-C13: 1.528
C13-C14: 1.520
C14-N15: 1.468
N15-C16: 1.471
N8-C17: 1.456
C17-C4: 1.528
C16-C11: 1.521
O1-H18: 0.974
O3-H19: 0.959
C4-H20: 1.096
C5-H21: 1.095
C5-H22: 1.090
C6-H23: 1.091
C6-H24: 1.091
C7-H25: 1.091
C7-H26: 1.104
C9-H27: 1.094
C9-H28: 1.094
C11-H29: 1.093
C12-H30: 1.090
C12-H31: 1.093
C13-H32: 1.092
C13-H33: 1.090
C14-H34: 1.099
C14-H35: 1.090
N15-H36: 1.013
C16-H37: 1.088
C16-H38: 1.099
C17-H39: 1.089
C17-H40: 1.103

angle: value (degrees)
O1-B2-O3: 122.0
O1-B2-C4: 119.4
O3-B2-C4: 118.7
B2-C4-C5: 113.6
B2-C4-C17: 108.2
C5-C4-C17: 108.7
C4-C5-C6: 111.0
C5-C6-C7: 111.5
C6-C7-N8: 110.4
C7-N8-C9: 114.3
C7-N8-C17: 111.9
C9-N8-C17: 116.6
N8-C9-O10: 112.4
C9-O10-C11: 111.8